Electron affinities of radicals (computed, gas phase, 298.15 K, ±2 kJ/mol)

radical: anion; electron affinity (kJ/mol)
[O]CCOC(=O)C=CCF: O=C(C=CCF)OCC[O-]; 213.5
O=C(O)C([N]OC(F)(F)F)B(O)O: O=C(O)C([N-]OC(F)(F)F)B(O)O; 218.5
[O]B(O)C(NOC(F)(F)F)C(=O)O: O=C(O)C(NOC(F)(F)F)B([O-])O; 391.9
[O]C(=O)C(NOC(F)(F)F)B(O)O: O=C([O-])C(NOC(F)(F)F)B(O)O; 448.1